**Computed bond dissociation enthalpy by substituent (isolated molecules, 298.15 K, machine-learned potential, ±0.02 eV)**

substituent	molecule	product	bond dissociation enthalpy (eV)
2-furyl	CN(C)CC(=O)OC(=O)Cc1ccco1	CN(C)CC(=O)OC(=O)[CH]c1ccco1 + [H]	3.451
amino	CN(C)CC(=O)OC(=O)CN	CN(C)CC(=O)OC(=O)[CH]N + [H]	3.555
trifluoromethoxy	CN(C)CC(=O)OC(=O)COC(F)(F)F	CN(C)CC(=O)OC(=O)[CH]OC(F)(F)F + [H]	3.992
tert-butyl	CN(C)CC(=O)OC(=O)CC(C)(C)C	CN(C)CC(=O)OC(=O)[CH]C(C)(C)C + [H]	4.180
methylsulfonyl	CN(C)CC(=O)OC(=O)CS(C)(=O)=O	CN(C)CC(=O)OC(=O)[CH]S(C)(=O)=O + [H]	4.272
H	CC(=O)OC(=O)CN(C)C	[CH2]C(=O)OC(=O)CN(C)C + [H]	4.363

substituent	molecule	product	bond dissociation enthalpy (eV)
2-furyl	OCC(O)Cc1ccco1	OCC(O)[CH]c1ccco1 + [H]	3.744
2-thienyl	OCC(O)Cc1cccs1	OCC(O)[CH]c1cccs1 + [H]	3.785
4-chlorophenyl	OCC(O)Cc1ccc(Cl)cc1	OCC(O)[CH]c1ccc(Cl)cc1 + [H]	3.888
4-(trifluoromethyl)phenyl	OCC(O)Cc1ccc(C(F)(F)F)cc1	OCC(O)[CH]c1ccc(C(F)(F)F)cc1 + [H]	3.910
ethynyl	C#CCC(O)CO	C#C[CH]C(O)CO + [H]	3.914
4-methylphenyl	Cc1ccc(CC(O)CO)cc1	Cc1ccc([CH]C(O)CO)cc1 + [H]	3.935
formyl	O=CCC(O)CO	O=C[CH]C(O)CO + [H]	4.027
amino	NCC(O)CO	N[CH]C(O)CO + [H]	4.077
acetyl	CC(=O)CC(O)CO	CC(=O)[CH]C(O)CO + [H]	4.087
carbamoyl	NC(=O)CC(O)CO	NC(=O)[CH]C(O)CO + [H]	4.191
phenoxy	OCC(O)COc1ccccc1	OCC(O)[CH]Oc1ccccc1 + [H]	4.225
acetamido	CC(=O)NCC(O)CO	CC(=O)N[CH]C(O)CO + [H]	4.242
tert-butyl	CC(C)(C)CC(O)CO	CC(C)(C)[CH]C(O)CO + [H]	4.309
2-oxopropyl	CC(=O)CCC(O)CO	CC(=O)C[CH]C(O)CO + [H]	4.316
trimethylsilyl	C[Si](C)(C)CC(O)CO	C[Si](C)(C)[CH]C(O)CO + [H]	4.321
allyl	C=CCCC(O)CO	C=CC[CH]C(O)CO + [H]	4.327
trifluoromethoxy	OCC(O)COC(F)(F)F	OCC(O)[CH]OC(F)(F)F + [H]	4.338
bromo	OCC(O)CBr	OCC(O)[CH]Br + [H]	4.353
fluoro	OCC(O)CF	OCC(O)[CH]F + [H]	4.381
cyanomethyl	N#CCCC(O)CO	N#CC[CH]C(O)CO + [H]	4.394

substituent	molecule	product	bond dissociation enthalpy (eV)
aminomethyl	N#CC(CN)NC(=O)c1ccccc1	N#CC(CN)NC(=O)c1c[c]ccc1 + [H]	4.895
cyclopropyl	N#CC(NC(=O)c1ccccc1)C1CC1	N#CC(NC(=O)c1c[c]ccc1)C1CC1 + [H]	4.898
phenyl	N#CC(NC(=O)c1ccccc1)c1ccccc1	N#CC(NC(=O)c1c[c]ccc1)c1ccccc1 + [H]	4.898
acetamido	CC(=O)NC(C#N)NC(=O)c1ccccc1	CC(=O)NC(C#N)NC(=O)c1c[c]ccc1 + [H]	4.899
dimethylamino	CN(C)C(C#N)NC(=O)c1ccccc1	CN(C)C(C#N)NC(=O)c1c[c]ccc1 + [H]	4.901
methylthio	CSC(C#N)NC(=O)c1ccccc1	CSC(C#N)NC(=O)c1c[c]ccc1 + [H]	4.902
isopropyl	CC(C)C(C#N)NC(=O)c1ccccc1	CC(C)C(C#N)NC(=O)c1c[c]ccc1 + [H]	4.903
carbamoyl	N#CC(NC(=O)c1ccccc1)C(N)=O	N#CC(NC(=O)c1c[c]ccc1)C(N)=O + [H]	4.903
acetoxy	CC(=O)OC(C#N)NC(=O)c1ccccc1	CC(=O)OC(C#N)NC(=O)c1c[c]ccc1 + [H]	4.903
H	N#CCNC(=O)c1ccccc1	N#CCNC(=O)c1c[c]ccc1 + [H]	4.903
methoxy	COC(C#N)NC(=O)c1ccccc1	COC(C#N)NC(=O)c1c[c]ccc1 + [H]	4.904
mercapto	N#CC(S)NC(=O)c1ccccc1	N#CC(S)NC(=O)c1c[c]ccc1 + [H]	4.906
carboxy	N#CC(NC(=O)c1ccccc1)C(=O)O	N#CC(NC(=O)c1c[c]ccc1)C(=O)O + [H]	4.907
hydroxy	N#CC(O)NC(=O)c1ccccc1	N#CC(O)NC(=O)c1c[c]ccc1 + [H]	4.908
chloro	N#CC(Cl)NC(=O)c1ccccc1	N#CC(Cl)NC(=O)c1c[c]ccc1 + [H]	4.909
fluoro	N#CC(F)NC(=O)c1ccccc1	N#CC(F)NC(=O)c1c[c]ccc1 + [H]	4.910
trifluoromethyl	N#CC(NC(=O)c1ccccc1)C(F)(F)F	N#CC(NC(=O)c1c[c]ccc1)C(F)(F)F + [H]	4.913
bromo	N#CC(Br)NC(=O)c1ccccc1	N#CC(Br)NC(=O)c1c[c]ccc1 + [H]	4.914
amino	N#CC(N)NC(=O)c1ccccc1	N#CC(N)NC(=O)c1c[c]ccc1 + [H]	4.915
nitro	N#CC(NC(=O)c1ccccc1)[N+](=O)[O-]	N#CC(NC(=O)c1c[c]ccc1)[N+](=O)[O-] + [H]	4.918